**Electron affinities of radicals (computed, isolated molecules, 298.15 K, machine-learned potential, ±1.9 kJ/mol)**

radical,anion,electron affinity (kJ/mol)
COc1cocc1[O],COc1cocc1[O-],185